Isomers, computed (isolated molecules, 298.15 K):

C8H11N5O3S (±0.7 kcal/mol):

isomer	ΔH relative to the lowest isomer listed (kcal/mol)
CCO[C@@H](C#N)C(=O)Nc1nnsc1NOC	47.5
N[C@@H](OC(=O)[C@@H]1CO[C@@H]2NC[C@@H]21)c1nnsn1	9.6
NS(=O)(=O)Cc1cn[nH]c1COc1cc[nH]n1	0.0

C8H14N2O (±0.5 kcal/mol):

isomer	ΔH relative to the lowest isomer listed (kcal/mol)
CC#CCOC(=N)CN(C)C	58.4
CC(C)(C)[C@@H](CCC#N)N=O	52.6
CC#CCC(=N)OCN(C)C	51.9
C#CCCN(C=O)CN(C)C	49.4
CC#CCN(C=O)CN(C)C	48.2
C#CCC[C@@H](CN)NC(C)=O	28.8
C#CCNC(=O)NCC(C)C	26.9
C=CCNC(=O)NCC1CC1	22.5
NCC(CN)Cc1ccco1	19.3
CC(=O)CC[C@@H](CN)CC#N	4.2
CC(C)(C)CN(C=O)CC#N	3.4
CC(C)CN(C=O)CCC#N	0.0

C5H12S2Si (±0.4 kcal/mol):

isomer	ΔH relative to the lowest isomer listed (kcal/mol)
C=CCCSSC[SiH3]	39.8
C[Si](C)(C)CC(=S)S	0.0

C19H32N2OS (±0.3 kcal/mol):

isomer	ΔH relative to the lowest isomer listed (kcal/mol)
CC[C@@H]1CCS[C@@H](N(C)C)[C@@H]1N(C)c1ccccc1[C@H](C)CO	1.7
CC[C@@H]1CCS[C@@H](N(C)C)[C@@H]1N(C)c1ccccc1[C@@H](C)CO	1.5
CC[C@@H]1CCS[C@@H](N(C)C)[C@H]1N(C)c1ccccc1[C@@H](C)CO	0.9
CC[C@@H]1CCS[C@@H](N(C)C)[C@H]1N(C)c1ccccc1[C@H](C)CO	0.0

C7H12ClNO (±0.2 kcal/mol):

isomer	ΔH relative to the lowest isomer listed (kcal/mol)
O[C@@H]1CN[C@@H]2C[C@H](Cl)C[C@@H]12	13.4
O[C@@H]1CN[C@@H]2C[C@@H](Cl)C[C@@H]12	13.1
O[C@@H]1CN[C@H]2C[C@@H](Cl)C[C@@H]12	0.6
O[C@@H]1CN[C@@H]2C[C@@H](Cl)C[C@H]12	0.0

C8H10O4 (±0.2 kcal/mol):

isomer	ΔH relative to the lowest isomer listed (kcal/mol)
C=C/C=C\C(=O)OCC(=O)OC	1.5
C=C/C=C/C(=O)OCC(=O)OC	0.0

C11H12O2 (±0.2 kcal/mol):

isomer	ΔH relative to the lowest isomer listed (kcal/mol)
O[C@@H](/C=C\[C@H]1CO1)c1ccccc1	2.2
O[C@@H](/C=C\[C@@H]1CO1)c1ccccc1	1.3
O[C@@H](/C=C/[C@@H]1CO1)c1ccccc1	0.2
O[C@@H](/C=C/[C@H]1CO1)c1ccccc1	0.0

C10H17N (±0.5 kcal/mol):

isomer	ΔH relative to the lowest isomer listed (kcal/mol)
C#CCC[C@@H](CN)C1CCC1	47.3
C/N=C(\CC1CC1)C1CCC1	39.8
CC(C)(C)C[C@@H](C#N)C1CC1	7.8
CC(C)(C)[C@@H](C#N)CC1CC1	6.2
C=CCC[C@@H](C#N)C(C)(C)C	0.0